**Computed reaction enthalpies from bond strengths (gas phase, 298.15 K, bond dissociation enthalpies in kJ/mol, ±2 kJ/mol)**

CN(C)C1OCOO1 + CCl → C + CN(CCl)C1OCOO1
Broken: H-C in CN(C)C1OCOO1 395.3, C-Cl in CCl 349.7
Formed: H-C in C 438.0, C-Cl in CN(CCl)C1OCOO1 337.0
ΔH = 745.0 - 775.0 = -30.0 kJ/mol